# Computed reaction enthalpies from bond strengths (isolated molecules, 298.15 K, bond dissociation enthalpies in kcal/mol, ±0.5 kcal/mol)

CS(=O)(=O)Cc1ccncc1 + OO (hydrogen peroxide) → CS(=O)(=O)O + OCc1ccncc1: ΔH -61.7 kcal/mol
  broken: S-C in CS(=O)(=O)Cc1ccncc1 60.5, O-O in OO (hydrogen peroxide) 50.1
  formed: S-O in CS(=O)(=O)O 90.4, C-O in OCc1ccncc1 81.9

CS(=O)COCOCCN + [H][H] (hydrogen) → COCS(C)=O + NCCO (ethanolamine): ΔH -10.2 kcal/mol
  broken: C-O in CS(=O)COCOCCN 89.7, H-H in [H][H] (hydrogen) 104.1
  formed: C-H in COCS(C)=O 97.4, O-H in NCCO (ethanolamine) 106.6